Conformers, calculated (gas phase, atoms numbered as in the SMILES, hydrogens last, machine-learned potential, ±0.4 kJ/mol)

C=CCC(=S)OCN(C)C:

conformer: shape | ΔE (kJ/mol)
1: C1-C2-C3-C4 -118°; C2-C3-C4-S5 110°; C3-C4-O6-C7 178°; C4-O6-C7-N8 180°; O6-C7-N8-C9 65° | 0.0
2: C1-C2-C3-C4 113°; C2-C3-C4-S5 95°; C3-C4-O6-C7 176°; C4-O6-C7-N8 -176°; O6-C7-N8-C9 65° | 0.1
3: C1-C2-C3-C4 114°; C2-C3-C4-S5 95°; C3-C4-O6-C7 174°; C4-O6-C7-N8 -178°; O6-C7-N8-C9 70° | 13.2
4: C1-C2-C3-C4 -115°; C2-C3-C4-S5 111°; C3-C4-O6-C7 177°; C4-O6-C7-N8 177°; O6-C7-N8-C9 -167° | 13.5
5: C1-C2-C3-C4 -119°; C2-C3-C4-S5 109°; C3-C4-O6-C7 179°; C4-O6-C7-N8 -179°; O6-C7-N8-C9 -71° | 13.6

C=CCC(=S)OCNC(C)=O:

1: C1-C2-C3-C4 -121°; C2-C3-C4-S5 108°; C3-C4-O6-C7 175°; C4-O6-C7-N8 179°; O6-C7-N8-C9 85° | 0.0
2: C1-C2-C3-C4 -115°; C2-C3-C4-S5 -91°; C3-C4-O6-C7 -177°; C4-O6-C7-N8 177°; O6-C7-N8-C9 87° | 0.2
3: C1-C2-C3-C4 3°; C2-C3-C4-S5 106°; C3-C4-O6-C7 173°; C4-O6-C7-N8 -169°; O6-C7-N8-C9 80° | 1.1
4: C1-C2-C3-C4 111°; C2-C3-C4-S5 92°; C3-C4-O6-C7 173°; C4-O6-C7-N8 -175°; O6-C7-N8-C9 72° | 2.4
5: C1-C2-C3-C4 116°; C2-C3-C4-S5 -112°; C3-C4-O6-C7 -178°; C4-O6-C7-N8 -178°; O6-C7-N8-C9 76° | 3.9

C=CCC(=S)OCOC:

1: C1-C2-C3-C4 112°; C2-C3-C4-S5 95°; C3-C4-O6-C7 176°; C4-O6-C7-O8 -179°; O6-C7-O8-C9 72° | 0.0
2: C1-C2-C3-C4 -118°; C2-C3-C4-S5 112°; C3-C4-O6-C7 178°; C4-O6-C7-O8 -180°; O6-C7-O8-C9 -72° | 0.4
3: C1-C2-C3-C4 113°; C2-C3-C4-S5 92°; C3-C4-O6-C7 177°; C4-O6-C7-O8 -179°; O6-C7-O8-C9 -72° | 1.3
4: C1-C2-C3-C4 114°; C2-C3-C4-S5 96°; C3-C4-O6-C7 171°; C4-O6-C7-O8 -80°; O6-C7-O8-C9 -67° | 2.4
5: C1-C2-C3-C4 116°; C2-C3-C4-S5 -113°; C3-C4-O6-C7 -175°; C4-O6-C7-O8 82°; O6-C7-O8-C9 67° | 3.3

19
C=CCC(=S)OCOC conformer 1, 0.0 kJ/mol
C -2.359 -0.923 1.198
C -1.231 -1.626 1.142
C -0.552 -2.014 -0.142
C 0.754 -1.273 -0.272
S 2.202 -1.875 0.185
O 0.544 -0.060 -0.762
C 1.673 0.834 -0.872
O 1.215 2.025 -1.367
C 0.442 2.755 -0.426
H -2.862 -0.598 0.297
H -2.809 -0.659 2.144
H -0.735 -1.938 2.054
H -1.188 -1.760 -0.990
H -0.339 -3.081 -0.152
H 2.119 0.925 0.122
H 2.385 0.411 -1.575
H 1.025 2.947 0.478
H 0.184 3.696 -0.898
H -0.467 2.214 -0.163

19
C=CCC(=S)OCOC conformer 2, 0.4 kJ/mol
C -1.952 0.757 -2.929
C -1.001 0.318 -2.108
C -1.214 -0.798 -1.124
C -1.029 -0.312 0.290
S -2.229 -0.184 1.388
O 0.243 0.016 0.494
C 0.607 0.548 1.787
O 1.949 0.815 1.765
C 2.750 -0.357 1.779
H -1.765 1.564 -3.622
H -2.939 0.316 -2.930
H -0.020 0.777 -2.113
H -2.213 -1.211 -1.224
H -0.479 -1.588 -1.298
H 0.331 -0.195 2.540
H 0.065 1.476 1.945
H 2.622 -0.929 0.860
H 2.493 -0.984 2.636
H 3.781 -0.030 1.864

19
C=CCC(=S)OCOC conformer 3, 1.3 kJ/mol
C 2.883 -0.619 -1.161
C 1.736 -1.114 -1.620
C 0.662 -1.689 -0.741
C -0.567 -0.817 -0.788
S -1.810 -1.039 -1.825
O -0.466 0.169 0.093
C -1.529 1.145 0.141
O -1.201 2.076 1.089
C -1.307 1.583 2.415
H 3.108 -0.610 -0.103
H 3.624 -0.211 -1.834
H 1.525 -1.106 -2.683
H 0.382 -2.682 -1.088
H 1.015 -1.747 0.289
H -2.456 0.612 0.369
H -1.595 1.635 -0.826
H -0.573 0.800 2.602
H -1.120 2.423 3.076
H -2.311 1.192 2.598

19
C=CCC(=S)OCOC conformer 4, 2.4 kJ/mol
C 1.808 -0.639 -1.923
C 1.115 0.490 -1.789
C -0.378 0.576 -1.942
C -1.007 0.926 -0.618
S -1.412 2.436 -0.169
O -1.133 -0.186 0.118
C -1.535 -0.064 1.491
O -0.481 0.290 2.299
C 0.513 -0.719 2.390
H 1.316 -1.573 -2.161
H 2.881 -0.655 -1.806
H 1.622 1.416 -1.544
H -0.770 -0.385 -2.276
H -0.642 1.349 -2.659
H -2.293 0.707 1.579
H -1.919 -1.057 1.731
H 1.003 -0.876 1.429
H 1.240 -0.375 3.118
H 0.074 -1.661 2.731

C=CCC(=S)OCOC(C)=O:

1: C1-C2-C3-C4 116°; C2-C3-C4-S5 -113°; C3-C4-O6-C7 -175°; C4-O6-C7-O8 78°; O6-C7-O8-C9 77° | 0.0
2: C1-C2-C3-C4 -118°; C2-C3-C4-S5 114°; C3-C4-O6-C7 -179°; C4-O6-C7-O8 179°; O6-C7-O8-C9 -81° | 0.4
3: C1-C2-C3-C4 -115°; C2-C3-C4-S5 -91°; C3-C4-O6-C7 -179°; C4-O6-C7-O8 180°; O6-C7-O8-C9 81° | 1.1
4: C1-C2-C3-C4 -117°; C2-C3-C4-S5 116°; C3-C4-O6-C7 180°; C4-O6-C7-O8 80°; O6-C7-O8-C9 81° | 1.3
5: C1-C2-C3-C4 116°; C2-C3-C4-S5 88°; C3-C4-O6-C7 176°; C4-O6-C7-O8 178°; O6-C7-O8-C9 82° | 1.6

C=CCC(=S)OC[SiH3]:

1: C1-C2-C3-C4 -115°; C2-C3-C4-S5 107°; C3-C4-O6-C7 178°; C4-O6-C7-Si8 179° | 0.0
2: C1-C2-C3-C4 115°; C2-C3-C4-S5 94°; C3-C4-O6-C7 177°; C4-O6-C7-Si8 -178° | 0.3
3: C1-C2-C3-C4 113°; C2-C3-C4-S5 86°; C3-C4-O6-C7 175°; C4-O6-C7-Si8 -88° | 0.8
4: C1-C2-C3-C4 -116°; C2-C3-C4-S5 110°; C3-C4-O6-C7 176°; C4-O6-C7-Si8 -88° | 1.1
5: C1-C2-C3-C4 117°; C2-C3-C4-S5 87°; C3-C4-O6-C7 178°; C4-O6-C7-Si8 90° | 2.1

18
C=CCC(=S)OC[SiH3] conformer 1, 0.0 kJ/mol
C 3.243 -0.073 -1.043
C 2.141 -0.399 -0.372
C 1.006 -1.174 -0.980
C -0.238 -0.328 -1.053
S -0.855 0.305 -2.419
O -0.736 -0.158 0.175
C -1.904 0.669 0.329
Si -2.343 0.675 2.160
H 3.375 -0.362 -2.077
H 4.037 0.491 -0.577
H 2.020 -0.092 0.660
H 0.779 -2.045 -0.362
H 1.265 -1.502 -1.983
H -1.686 1.670 -0.049
H -2.710 0.271 -0.289
H -2.630 -0.699 2.607
H -3.541 1.518 2.332
H -1.224 1.230 2.941

18
C=CCC(=S)OC[SiH3] conformer 2, 0.3 kJ/mol
C 2.225 -1.460 1.323
C 2.136 -0.151 1.102
C 1.892 0.451 -0.254
C 0.565 1.165 -0.271
S 0.367 2.756 0.015
O -0.415 0.292 -0.506
C -1.773 0.771 -0.491
Si -2.887 -0.716 -0.789
H 2.399 -1.851 2.314
H 2.126 -2.173 0.514
H 2.229 0.550 1.923
H 2.667 1.176 -0.490
H 1.882 -0.333 -1.010
H -1.972 1.252 0.469
H -1.890 1.541 -1.256
H -2.565 -1.332 -2.088
H -4.282 -0.235 -0.796
H -2.704 -1.703 0.289

18
C=CCC(=S)OC[SiH3] conformer 3, 0.8 kJ/mol
C 1.851 -1.995 0.911
C 1.778 -0.682 1.120
C 1.915 0.344 0.030
C 0.601 1.060 -0.156
S 0.142 2.364 0.712
O -0.125 0.435 -1.076
C -1.474 0.887 -1.326
Si -2.690 0.033 -0.156
H 1.739 -2.697 1.725
H 2.028 -2.399 -0.077
H 1.591 -0.295 2.114
H 2.668 1.082 0.300
H 2.193 -0.140 -0.905
H -1.517 1.972 -1.236
H -1.670 0.604 -2.359
H -2.226 0.125 1.236
H -2.800 -1.385 -0.546
H -4.004 0.686 -0.310

18
C=CCC(=S)OC[SiH3] conformer 4, 1.1 kJ/mol
C 2.448 0.760 1.780
C 1.210 0.990 1.350
C 0.008 0.254 1.872
C -0.638 -0.554 0.776
S -0.631 -2.182 0.701
O -1.183 0.270 -0.117
C -1.791 -0.283 -1.304
Si -0.515 -0.492 -2.683
H 3.292 1.303 1.378
H 2.647 0.021 2.544
H 1.028 1.726 0.577
H -0.733 0.967 2.239
H 0.292 -0.415 2.678
H -2.282 -1.224 -1.059
H -2.544 0.449 -1.592
H 0.618 -1.316 -2.239
H -1.198 -1.121 -3.830
H -0.029 0.846 -3.072

C=CCC(=S)OCc1ccc(C#N)cc1:

1: C1-C2-C3-C4 114°; C2-C3-C4-S5 92°; C3-C4-O6-C7 172°; C4-O6-C7-C8 -77°; O6-C7-C8-C9 -45° | 0.0
2: C1-C2-C3-C4 112°; C2-C3-C4-S5 97°; C3-C4-O6-C7 175°; C4-O6-C7-C8 -175°; O6-C7-C8-C9 53° | 1.9
3: C1-C2-C3-C4 115°; C2-C3-C4-S5 86°; C3-C4-O6-C7 176°; C4-O6-C7-C8 -177°; O6-C7-C8-C9 58° | 2.1
4: C1-C2-C3-C4 -115°; C2-C3-C4-S5 117°; C3-C4-O6-C7 178°; C4-O6-C7-C8 -175°; O6-C7-C8-C9 -124° | 2.4
5: C1-C2-C3-C4 -117°; C2-C3-C4-S5 111°; C3-C4-O6-C7 178°; C4-O6-C7-C8 -180°; O6-C7-C8-C9 83° | 2.5